# Bond lengths and angles (calculated, isolated molecules, atoms numbered as in the SMILES, hydrogens last)

## C[C@@H]1C[C@@H]([Si](C)(C)C)O[C@H]2NCOC[C@H]12

bond,length (Å)
C1-C2,1.528
C2-C3,1.534
C3-C4,1.527
C4-Si5,1.894
Si5-C6,1.870
Si5-C7,1.866
Si5-C8,1.863
C4-O9,1.437
O9-C10,1.405
C10-N11,1.448
N11-C12,1.439
C12-O13,1.422
O13-C14,1.418
C14-C15,1.523
C15-C2,1.532
C15-C10,1.525

angle,value (degrees)
C1-C2-C3,111.8
C1-C2-C15,114.2
C3-C2-C15,107.3
C2-C3-C4,112.3
C3-C4-Si5,114.9
C3-C4-O9,110.9
Si5-C4-O9,105.9
C4-Si5-C6,108.2
C4-Si5-C7,109.0
C4-Si5-C8,107.8
C6-Si5-C7,110.4
C6-Si5-C8,110.5
C7-Si5-C8,110.8
C4-O9-C10,111.7

## C[C@@H]1C[C@@]1(CC(=O)c1ccccc1)/N=N/[C@H]1CCCN1

bond,length (Å)
C1-C2,1.504
C2-C3,1.494
C3-C4,1.509
C4-C5,1.505
C5-C6,1.520
C6=O7,1.215
C6-C8,1.497
C8:C9,1.395
C9:C10,1.391
C10:C11,1.390
C11:C12,1.393
C12:C13,1.387
C4-N14,1.439
N14=N15,1.241
N15-C16,1.476
C16-C17,1.538
C17-C18,1.539
C18-C19,1.523
C19-N20,1.464
C4-C2,1.515
C13:C8,1.397
N20-C16,1.447

angle,value (degrees)
C1-C2-C3,121.3
C1-C2-C4,121.4
C3-C2-C4,60.2
C2-C3-C4,60.6
C3-C4-C5,121.7
C3-C4-N14,112.3
C3-C4-C2,59.2
C5-C4-N14,116.7
C5-C4-C2,122.3
N14-C4-C2,112.2
C4-C5-C6,111.1
C5-C6-O7,119.5
C5-C6-C8,120.5
O7-C6-C8,120.0

## C[C@@H]1C[C@]1(N)/C=N/O

bond,length (Å)
C1-C2,1.505
C2-C3,1.498
C3-C4,1.513
C4-N5,1.437
C4-C6,1.476
C6=N7,1.274
N7-O8,1.407
C4-C2,1.514

angle,value (degrees)
C1-C2-C3,120.9
C1-C2-C4,122.7
C3-C2-C4,60.3
C2-C3-C4,60.4
C3-C4-N5,115.2
C3-C4-C6,117.2
C3-C4-C2,59.3
N5-C4-C6,118.4
N5-C4-C2,114.9
C6-C4-C2,118.4
C4-C6-N7,119.9
C6-N7-O8,110.3

## C[C@@H]1C[C@]1(N)/C=N\O

bond,length (Å)
C1-C2,1.504
C2-C3,1.504
C3-C4,1.503
C4-N5,1.442
C4-C6,1.490
C6=N7,1.278
N7-O8,1.408
C4-C2,1.507

angle,value (degrees)
C1-C2-C3,120.5
C1-C2-C4,121.2
C3-C2-C4,59.9
C2-C3-C4,60.2
C3-C4-N5,115.6
C3-C4-C6,117.7
C3-C4-C2,60.0
N5-C4-C6,117.6
N5-C4-C2,115.5
C6-C4-C2,117.8
C4-C6-N7,126.1
C6-N7-O8,111.0

## C[C@@H]1C[C@@]1(NN)[C@H](F)Oc1cnc(Br)c(Cl)c1

bond,length (Å)
C1-C2,1.503
C2-C3,1.506
C3-C4,1.500
C4-N5,1.432
N5-N6,1.434
C4-C7,1.502
C7-F8,1.379
C7-O9,1.396
O9-C10,1.365
C10:C11,1.392
C11:N12,1.329
N12:C13,1.321
C13-Br14,1.883
C13:C15,1.395
C15-Cl16,1.717
C15:C17,1.390
C4-C2,1.502
C17:C10,1.388

angle,value (degrees)
C1-C2-C3,120.8
C1-C2-C4,120.3
C3-C2-C4,59.8
C2-C3-C4,59.9
C3-C4-N5,116.1
C3-C4-C7,118.8
C3-C4-C2,60.2
N5-C4-C7,115.0
N5-C4-C2,117.9
C7-C4-C2,118.0
C4-N5-N6,111.1
C4-C7-F8,110.9
C4-C7-O9,108.1
F8-C7-O9,108.9